Electron affinities of radicals, calculated (isolated molecules, 298.15 K, from a machine-learned potential, ±0.6 kcal/mol)

radical,anion,electron affinity (kcal/mol)
CCc1ccc2cccc(C[NH])c2c1,CCc1ccc2cccc(C[NH-])c2c1,25.7